# Calculated isomers (gas phase, 298.15 K)

## C17H29NO4 (±4 kJ/mol)

| isomer | ΔH relative to the lowest isomer listed (kJ/mol) |
| --- | --- |
| OC[C@@H]1CO[C@H]2O[C@@H](NCC3CCC3)C[C@H]2[C@@H]1OC1CCC1 | 256.6 |
| CC[C@@]1(C(=O)OC)CC[C@@]2(CN)CCC[C@@](C=O)(CO)[C@]21C | 77.2 |
| COC(=O)[C@@]1(/C=N/[C@@H]2CCCO2)CCC[C@@](O)(C(C)C)[C@H]1C | 27.8 |
| COCN[C@@H]1CCC[C@@H](C(=O)[C@H]2CCC[C@H](C(=O)OC)C2)C1 | 0.0 |

## C10H17N (±0.9 kJ/mol)

| isomer | ΔH relative to the lowest isomer listed (kJ/mol) |
| --- | --- |
| C#CC[C@@H]1CC[C@H](N(C)C)C1 | 0.5 |
| C#CC[C@@H]1CC[C@@H](N(C)C)C1 | 0.0 |

## C8H12O2S (±2 kJ/mol)

| isomer | ΔH relative to the lowest isomer listed (kJ/mol) |
| --- | --- |
| CCOc1ccsc1OCC | 93.3 |
| CC(C)CSc1occc1O | 44.3 |
| COC(=O)[C@@H]1C[C@@H]2CCS[C@@H]21 | 0.0 |

## C12H16N2O2 (±3 kJ/mol)

| isomer | ΔH relative to the lowest isomer listed (kJ/mol) |
| --- | --- |
| CCOc1ccc(/C=C\C2(O)CCC2)nn1 | 314.5 |
| O=C(Nc1ccccc1)[C@@H]1CCCCON1 | 210.5 |
| O=C(Oc1cccnc1)[C@@H]1CCCCNC1 | 121.9 |
| Cc1cc(O)cc2c1CCN(C(N)=O)CC2 | 0.0 |